## Proton affinities of O=C(O)CNC(=O)Cc1ccccc1 (calculated, isolated molecules, 298.15 K, machine-learned potential, ±0.6 kcal/mol)

| ion formed | atom | proton affinity (kcal/mol) |
| --- | --- | --- |
| O=C(O)CNC(=[OH+])Cc1ccccc1 | O | 215.5 |